Calculated reaction enthalpies from bond strengths (gas phase, 298.15 K, bond dissociation enthalpies in kJ/mol, from a machine-learned potential, ±1.9 kJ/mol):

C[N+]([O-])=CBr + CCl (chloromethane) -> CBr (bromomethane) + C[N+]([O-])=CCl; broken Br-C in C[N+]([O-])=CBr 341.0, C-Cl in CCl (chloromethane) 349.7; formed Br-C in CBr (bromomethane) 293.5, C-Cl in C[N+]([O-])=CCl 402.5; ΔH 690.7 - 696.0 = -5.3 kJ/mol

OCCCC(O)CO + O (water) -> OCO + CCC(O)CO; broken C-C in OCCCC(O)CO 363.0, O-H in O (water) 496.4; formed C-O in OCO 412.8, C-H in CCC(O)CO 422.9; ΔH 859.4 - 835.7 = 23.7 kJ/mol